# Calculated torsional profiles of Nc1ccc(C=O)cc1 (gas phase, the rest relaxed at each angle, atoms numbered as in the SMILES, hydrogens last, machine-learned potential, ±0.4 kJ/mol)

C4-C5-C6-O7 angle (degrees)  relative energy (kJ/mol)
0                            0
30                           8
60                           27
90                           39
120                          26
150                          7
180                          0
210                          7
240                          26
270                          39
300                          27
330                          8